## Geometry and vibrations, computed (isolated molecules, Å, at the energy minimum)

### CO/C=N\OC(=O)CC(=O)OC, C6H9NO5

Frequencies (harmonic, cm-1): 27, 57, 62, 67, 108, 128, 146, 148, 153, 179, 273, 310, 349, 402, 469, 551, 560, 611, 622, 736, 778, 863, 909, 911, 969, 1000, 1064, 1072, 1172, 1184, 1185, 1186, 1220, 1253, 1288, 1325, 1334, 1368, 1452, 1478, 1483, 1496, 1508, 1509, 1512, 1730, 1807, 1839, 3044, 3066, 3095, 3122, 3148, 3159, 3179, 3182, 3183
Zero-point energy: 100.1 kcal/mol
Entropy at 298.15 K (vibrations below 60 cm^-1 counted as 60): 486.4 J/(mol K)
Rotational constants (GHz): 1.301, 0.571, 0.471

21
CO/C=N\OC(=O)CC(=O)OC
C -0.362 0.583 -3.914
O -0.184 1.195 2.749
N 0.605 0.519 -0.510
H -2.412 0.216 1.738
H -1.401 0.864 -3.747
H -2.102 -0.447 3.351
O 1.224 -0.748 -0.541
O 0.205 0.018 -2.731
C 1.729 -1.111 0.676
O -0.643 -0.845 1.928
H 0.213 1.450 -4.236
C -2.013 -0.634 2.284
C 1.593 -0.128 1.814
H -2.528 -1.547 2.009
C 0.134 0.802 -1.660
H 2.093 -0.584 2.666
O 2.274 -2.171 0.758
H 2.077 0.813 1.574
H -0.362 1.762 -1.747
C 0.170 0.183 2.208
H -0.310 -0.191 -4.670

### N#CCS(=O)(=O)c1nnncc1Br, C5H3BrN4O2S

Frequencies (harmonic, cm-1): 22, 55, 98, 107, 132, 158, 222, 256, 281, 320, 338, 351, 384, 410, 426, 537, 547, 594, 696, 767, 788, 803, 887, 951, 965, 968, 1048, 1130, 1178, 1194, 1215, 1270, 1290, 1380, 1412, 1426, 1535, 1539, 2308, 3081, 3161, 3208
Zero-point energy: 56.4 kcal/mol
Entropy at 298.15 K (vibrations below 60 cm^-1 counted as 60): 465.1 J/(mol K)
Rotational constants (GHz): 0.772, 0.465, 0.346

16
N#CCS(=O)(=O)c1nnncc1Br
N 0.001 -1.129 -0.662
O 1.614 0.294 1.935
H -0.762 -0.547 3.092
H -0.308 -1.724 1.827
O -0.335 1.777 1.496
S 0.323 0.520 1.373
N -3.163 -0.596 1.022
N 0.028 -1.568 -1.908
C 0.905 0.961 -1.334
H 1.229 1.021 -3.466
C -2.101 -0.673 1.470
C -0.759 -0.756 2.022
N 0.453 -0.790 -2.883
C 0.413 0.100 -0.368
C 0.887 0.444 -2.618
Br 1.573 2.666 -0.997

### NNc1ccnc(C(=O)O)c1, C6H7N3O2

Frequencies (harmonic, cm-1): 77, 123, 146, 155, 232, 266, 317, 382, 434, 454, 488, 542, 573, 635, 681, 727, 762, 776, 806, 845, 900, 904, 985, 988, 1012, 1111, 1140, 1183, 1250, 1297, 1312, 1332, 1370, 1410, 1482, 1507, 1530, 1619, 1659, 1698, 1833, 3184, 3199, 3228, 3467, 3567, 3586, 3632
Zero-point energy: 86.9 kcal/mol
Entropy at 298.15 K (vibrations below 60 cm^-1 counted as 60): 400.3 J/(mol K)
Rotational constants (GHz): 1.976, 0.781, 0.562

18
NNc1ccnc(C(=O)O)c1
C 0.417 1.076 1.380
N 0.844 -1.280 1.284
C -0.296 -0.174 -0.532
C 0.174 -2.625 -0.589
C 0.245 -1.285 0.093
C 0.918 -0.097 1.906
H -0.764 -0.297 -1.496
H -1.994 1.852 -1.888
C -0.212 1.055 0.125
H 1.047 -3.198 0.940
H -0.414 1.871 -2.332
N -1.109 2.318 -1.743
H 0.508 2.001 1.933
N -0.750 2.205 -0.393
H -0.414 3.071 -0.011
O -0.329 -2.788 -1.668
O 0.722 -3.612 0.119
H 1.406 -0.093 2.871